# Computed effects of one substituent (isolated molecules, 298.15 K, ±2 kJ/mol)

## Bond dissociation enthalpy

substituent: molecule, product, bond dissociation enthalpy (kJ/mol)
phenyl: CS(=O)(=O)c1nc(-c2ccccc2)co1, CS(=O)(=O)c1nc(-c2ccccc2)[c]o1 + [H], 509
benzyl: CS(=O)(=O)c1nc(Cc2ccccc2)co1, CS(=O)(=O)c1nc(Cc2ccccc2)[c]o1 + [H], 509
tert-butyl: CC(C)(C)c1coc(S(C)(=O)=O)n1, CC(C)(C)c1[c]oc(S(C)(=O)=O)n1 + [H], 510
methoxy: COc1coc(S(C)(=O)=O)n1, COc1[c]oc(S(C)(=O)=O)n1 + [H], 514
methylthio: CSc1coc(S(C)(=O)=O)n1, CSc1[c]oc(S(C)(=O)=O)n1 + [H], 514
carbamoyl: CS(=O)(=O)c1nc(C(N)=O)co1, CS(=O)(=O)c1nc(C(N)=O)[c]o1 + [H], 517
trifluoromethyl: CS(=O)(=O)c1nc(C(F)(F)F)co1, CS(=O)(=O)c1nc(C(F)(F)F)[c]o1 + [H], 517
nitro: CS(=O)(=O)c1nc([N+](=O)[O-])co1, CS(=O)(=O)c1nc([N+](=O)[O-])[c]o1 + [H], 521

## Hydrolysis of the C(=O)-N bond with O

substituent: molecule, product, reaction enthalpy (kJ/mol)
fluoro: O=C(O)N(F)CCO, O=C(O)O + OCCNF, -8
ethynyl: C#CN(CCO)C(=O)O, C#CNCCO + O=C(O)O, 16
cyclopropyl: O=C(O)N(CCO)C1CC1, O=C(O)O + OCCNC1CC1, 32
H: O=C(O)NCCO, NCCO + O=C(O)O, 35
carboxymethyl: O=C(O)CN(CCO)C(=O)O, O=C(O)CNCCO + O=C(O)O, 38
ethyl: CCN(CCO)C(=O)O, CCNCCO + O=C(O)O, 38

## Proton affinity

substituent: molecule, product, proton affinity (kJ/mol)
bromo: N#Cc1cc(Br)n[nH]1, N#Cc1cc(Br)[nH+][nH]1, 820
acetyl: CC(=O)c1cc(C#N)[nH]n1, CC(=O)c1cc(C#N)[nH][nH+]1, 828
H: N#Cc1ccn[nH]1, N#Cc1cc[nH+][nH]1, 832
hydroxy: N#Cc1cc(O)n[nH]1, N#Cc1cc(O)[nH+][nH]1, 834
vinyl: C=Cc1cc(C#N)[nH]n1, C=Cc1cc(C#N)[nH][nH+]1, 851
phenyl: N#Cc1cc(-c2ccccc2)n[nH]1, N#Cc1cc(-c2ccccc2)[nH+][nH]1, 862
amino: N#Cc1cc(N)n[nH]1, N#Cc1cc(N)[nH+][nH]1, 865
hydroxymethyl: N#Cc1cc(CO)n[nH]1, N#Cc1cc(CO)[nH+][nH]1, 867